One bond to hydrogen stretched or pressed: calculated positions (Å) and forces (kJ/mol/Å, ±0.9); atoms in the order of the SMILES, hydrogens last

molecule	bond	relaxed length (Å)	length (Å)	force on H, away from its neighbour (kJ/mol/Å)	energy above the relaxed shape (kJ/mol)
CC(=O)NCSC[SiH3]	C5–H13	1.086	1.195	-260.4	15.6
CCN(C)C(=O)CCC(C)=O	C10–H25	1.086	1.411	-449.7	98.7
CC(=O)OCC(=O)/C=C\CC#N	C1–H14	1.084	0.997	370.9	14.8
CC(=O)OCC(=O)CN[N+](=O)[O-]	C8–H19	1.092	1.309	-381.0	50.9
C#CC[C@H](CO)B(O)O	C1–H10	1.061	1.274	-462.6	59.7
CC(=O)Oc1cccc(OP(=O)(O)O)c1	C8–H21	1.079	1.402	-469.8	102.1
N/C=C/C=C\C=C\N	N8–H17	1.005	0.884	797.7	42.3
Cc1ccc(C=S)cc1	C1–H11	1.088	1.414	-436.1	96.2

**CC(=O)NCSC[SiH3]**

atom	x (Å)	y (Å)	z (Å)	Fx (kJ/mol/Å)	Fy (kJ/mol/Å)	Fz (kJ/mol/Å)
C1	-0.519	-1.898	-2.202	-3.2	-0.2	0.2
C2	-0.184	-1.357	-0.835	-0.7	1.3	0.6
O3	-1.002	-1.326	0.068	-1.6	-2.2	-3.5
N4	1.098	-0.917	-0.678	-7.4	1.6	15.9
C5	1.544	-0.306	0.547	-144.7	-64.6	171.1
S6	1.611	1.502	0.494	-2.5	-7.2	2.8
C7	-0.162	1.872	0.392	-2.5	-3.2	-2.4
Si8	-1.028	1.641	2.042	1.0	2.8	-0.4
H9	0.317	-1.861	-2.896	0.2	-0.1	0.1
H10	-0.851	-2.928	-2.093	0.7	0.9	0.1
H11	-1.351	-1.324	-2.607	1.8	-1.0	0.9
H12	1.682	-0.837	-1.491	1.8	0.2	-0.8
H13	0.806	-0.665	1.415	159.6	72.8	-192.5
H14	2.558	-0.625	0.778	-2.7	-2.9	4.6
H15	-0.222	2.917	0.089	-0.2	1.7	-0.3
H16	-0.611	1.278	-0.405	1.8	1.5	2.4
H17	-0.639	0.369	2.671	-0.9	-0.6	1.5
H18	-0.624	2.753	2.926	-0.4	-0.2	-0.2
H19	-2.494	1.678	1.863	-0.1	-0.6	-0.4

**CCN(C)C(=O)CCC(C)=O**

atom	x (Å)	y (Å)	z (Å)	Fx (kJ/mol/Å)	Fy (kJ/mol/Å)	Fz (kJ/mol/Å)
C1	-2.466	0.787	1.105	-1.3	-2.2	2.0
C2	-1.773	-0.494	1.548	-1.2	2.1	1.3
N3	-0.327	-0.360	1.619	0.2	-1.4	-1.7
C4	0.211	0.275	2.806	-0.7	1.5	1.7
C5	0.488	-0.532	0.547	-0.2	-0.6	0.1
O6	1.679	-0.247	0.577	1.1	0.4	-0.2
C7	-0.123	-1.135	-0.711	1.1	6.2	-0.1
C8	0.834	-0.949	-1.872	6.6	-3.7	-1.1
C9	1.035	0.525	-2.168	-13.0	48.1	-10.0
C10	2.366	0.922	-2.736	-8.2	346.5	-115.5
O11	0.154	1.331	-1.954	-0.1	-12.4	3.1
H12	-2.256	1.600	1.798	-0.1	0.6	0.2
H13	-3.546	0.643	1.071	1.4	0.6	-0.2
H14	-2.121	1.090	0.117	0.4	0.6	-2.0
H15	-2.116	-0.781	2.543	-0.2	-0.8	-0.5
H16	-2.025	-1.316	0.883	-0.1	-0.9	-0.6
H17	-0.059	1.332	2.851	0.3	-1.0	-0.2
H18	1.291	0.193	2.782	1.0	0.0	0.0
H19	-0.180	-0.226	3.691	0.1	0.4	-0.3
H20	-0.321	-2.194	-0.536	-0.3	-2.4	-0.3
H21	-1.070	-0.653	-0.944	0.5	-0.2	-0.3
H22	0.427	-1.410	-2.776	0.3	0.5	-0.6
H23	1.796	-1.413	-1.665	0.4	-2.0	0.4
H24	3.110	0.803	-1.947	3.4	25.2	-4.6
H25	2.339	2.263	-3.174	8.9	-427.2	140.1
H26	2.649	0.258	-3.554	-0.2	22.2	-10.8

**CC(=O)OCC(=O)/C=C\CC#N**

atom	x (Å)	y (Å)	z (Å)	Fx (kJ/mol/Å)	Fy (kJ/mol/Å)	Fz (kJ/mol/Å)
C1	1.335	2.474	2.710	-11.2	100.9	-336.1
C2	1.482	1.283	1.818	0.0	8.4	-10.3
O3	1.439	0.131	2.155	-0.5	-1.0	3.0
O4	1.673	1.666	0.531	-0.6	-2.7	0.0
C5	1.658	0.599	-0.393	2.0	-1.9	1.2
C6	0.253	0.064	-0.603	-1.6	3.2	1.8
O7	-0.704	0.561	-0.047	2.1	-2.0	-1.3
C8	0.152	-1.083	-1.528	-2.1	1.1	1.7
C9	-0.982	-1.759	-1.751	-0.1	-2.5	-0.4
C10	-2.309	-1.456	-1.108	-1.0	0.9	-2.0
C11	-3.322	-2.448	-1.469	-0.9	-1.0	-0.4
N12	-4.111	-3.239	-1.766	1.8	1.2	0.2
H13	2.113	3.203	2.497	-2.7	0.3	-5.1
H14	1.374	2.182	3.663	14.6	-107.9	354.6
H15	0.372	2.939	2.506	0.0	2.2	-6.0
H16	2.037	0.997	-1.333	-0.1	-0.1	-0.6
H17	2.303	-0.218	-0.064	-1.0	1.3	-1.1
H18	1.056	-1.396	-2.033	1.6	-0.8	-1.0
H19	-0.956	-2.595	-2.439	-0.2	1.2	0.4
H20	-2.658	-0.466	-1.404	-0.3	-0.8	0.3
H21	-2.211	-1.415	-0.024	0.3	0.0	0.8

**CC(=O)OCC(=O)CN[N+](=O)[O-]**

atom	x (Å)	y (Å)	z (Å)	Fx (kJ/mol/Å)	Fy (kJ/mol/Å)	Fz (kJ/mol/Å)
C1	0.178	2.402	-2.766	1.0	0.9	-0.3
C2	0.617	1.546	-1.622	-1.1	-0.5	-0.2
O3	1.038	1.933	-0.563	1.4	1.7	1.8
O4	0.477	0.232	-1.908	-0.8	-1.0	-2.2
C5	0.809	-0.611	-0.821	0.9	-0.8	1.9
C6	-0.142	-0.428	0.343	15.0	15.5	11.5
O7	-1.265	-0.015	0.211	-3.6	-1.0	0.5
C8	0.411	-0.804	1.707	177.8	251.6	102.6
N9	-0.619	-1.028	2.691	8.8	14.8	4.0
N10	-1.482	-2.080	2.379	-4.3	1.1	3.7
O11	-2.560	-2.064	2.934	4.1	0.2	-2.5
O12	-1.056	-2.938	1.627	2.8	-1.6	-2.4
H13	-0.900	2.305	-2.878	-1.4	-0.2	0.2
H14	0.640	2.062	-3.689	0.3	-0.1	-0.4
H15	0.436	3.435	-2.564	-0.2	-1.0	-0.2
H16	1.835	-0.437	-0.496	-0.4	-0.2	0.9
H17	0.713	-1.634	-1.183	0.3	0.1	-1.2
H18	1.053	-1.678	1.642	10.6	11.3	6.8
H19	1.139	0.200	2.127	-212.0	-291.1	-124.4
H20	-1.204	-0.231	2.899	0.6	0.2	-0.1

**C#CC[C@H](CO)B(O)O**

atom	x (Å)	y (Å)	z (Å)	Fx (kJ/mol/Å)	Fy (kJ/mol/Å)	Fz (kJ/mol/Å)
C1	-2.756	-0.996	-1.747	-389.8	50.9	-265.7
C2	-1.769	-1.141	-1.069	7.0	-1.0	5.3
C3	-0.573	-1.282	-0.239	2.3	-2.9	0.3
C4	-0.086	0.049	0.352	1.6	0.7	0.0
C5	0.275	1.022	-0.760	0.8	-0.2	0.2
O6	0.654	2.268	-0.159	-0.6	-2.5	2.6
B7	1.095	-0.166	1.395	1.3	1.9	0.1
O8	1.207	-1.382	2.001	0.4	-1.3	0.9
O9	1.983	0.811	1.713	-1.7	-0.6	-1.4
H10	-3.803	-0.861	-2.460	380.2	-48.9	258.9
H11	-0.778	-1.981	0.571	0.3	1.0	-0.2
H12	0.222	-1.735	-0.836	-0.4	0.2	0.6
H13	-0.921	0.496	0.904	-1.0	0.5	0.7
H14	1.106	0.624	-1.351	-0.4	0.5	-0.5
H15	-0.578	1.174	-1.423	0.0	-0.2	0.1
H16	0.833	2.902	-0.854	0.3	1.8	-2.4
H17	1.932	-1.391	2.630	-0.4	0.2	0.0
H18	1.784	1.614	1.213	0.2	0.1	0.6

**CC(=O)Oc1cccc(OP(=O)(O)O)c1**

atom	x (Å)	y (Å)	z (Å)	Fx (kJ/mol/Å)	Fy (kJ/mol/Å)	Fz (kJ/mol/Å)
C1	1.933	2.232	-2.563	1.1	-0.7	-0.1
C2	1.024	1.492	-1.635	-1.3	-0.1	0.5
O3	0.454	1.964	-0.686	1.1	-0.1	-0.3
O4	0.925	0.187	-2.014	-0.6	0.0	0.4
C5	0.100	-0.624	-1.241	0.8	0.0	-2.2
C6	-0.919	-1.321	-1.863	6.1	4.3	7.0
C7	-1.771	-2.090	-1.071	-23.4	-16.3	9.1
C8	-1.645	-2.103	0.312	-270.2	-204.3	229.0
C9	-0.612	-1.382	0.894	-18.9	-16.0	36.4
O10	-0.565	-1.301	2.271	3.6	3.0	-1.7
P11	-0.049	0.064	2.927	-0.3	-2.3	2.2
O12	1.395	0.225	2.980	1.8	0.8	-0.2
O13	-0.843	1.198	2.182	0.2	3.5	-4.1
O14	-0.788	-0.027	4.308	-1.5	-1.0	-2.6
C15	0.315	-0.701	0.124	-3.3	-0.4	-9.3
H16	1.571	2.138	-3.584	-0.5	-0.1	0.0
H17	2.925	1.786	-2.522	-0.4	0.4	0.0
H18	1.977	3.274	-2.270	0.0	0.1	0.0
H19	-1.049	-1.250	-2.932	-1.4	-1.5	0.2
H20	-2.572	-2.645	-1.537	1.1	0.0	-1.3
H21	-2.553	-2.793	1.128	306.7	232.6	-269.4
H22	-0.417	1.511	1.370	-1.2	-1.3	2.8
H23	-0.189	0.198	5.024	1.4	0.4	2.2
H24	1.147	-0.188	0.585	-0.8	-1.1	1.5

**N/C=C/C=C\C=C\N**

atom	x (Å)	y (Å)	z (Å)	Fx (kJ/mol/Å)	Fy (kJ/mol/Å)	Fz (kJ/mol/Å)
N1	1.706	-1.112	-3.311	-0.4	1.4	-1.9
C2	0.921	-1.546	-2.247	0.0	0.5	1.9
C3	0.494	-0.782	-1.226	1.0	-0.4	-1.0
C4	-0.238	-1.332	-0.106	-0.9	-3.7	-0.5
C5	-0.687	-0.655	0.973	2.6	1.7	0.7
C6	-0.512	0.756	1.236	-1.5	0.9	1.0
C7	-1.011	1.348	2.335	-3.7	-1.1	-13.0
N8	-0.963	2.711	2.616	-1.1	-175.5	-758.1
H9	1.697	-0.115	-3.457	0.3	-1.6	0.8
H10	1.555	-1.610	-4.171	0.2	0.3	-0.3
H11	0.720	-2.611	-2.247	-0.3	0.4	0.1
H12	0.713	0.279	-1.244	-0.3	-0.5	0.7
H13	-0.442	-2.397	-0.151	0.5	2.1	0.0
H14	-1.229	-1.213	1.727	-0.9	-0.8	0.2
H15	0.036	1.362	0.522	-1.6	-1.2	0.3
H16	-1.568	0.763	3.058	1.5	1.9	0.5
H17	-0.933	2.906	3.478	12.7	180.3	777.1
H18	-0.264	3.219	2.099	-8.2	-4.8	-8.5

**Cc1ccc(C=S)cc1**

atom	x (Å)	y (Å)	z (Å)	Fx (kJ/mol/Å)	Fy (kJ/mol/Å)	Fz (kJ/mol/Å)
C1	-1.408	-0.458	2.312	215.3	-48.9	265.3
C2	-0.625	-0.195	1.058	23.0	-9.8	27.7
C3	-1.158	0.598	0.036	-11.0	4.2	6.0
C4	-0.458	0.821	-1.136	5.2	-3.3	-1.0
C5	0.808	0.252	-1.320	-4.3	1.4	0.8
C6	1.589	0.454	-2.534	2.4	-0.9	1.3
S7	1.174	1.333	-3.835	-0.9	0.8	-1.3
C8	1.345	-0.538	-0.299	-1.1	-1.6	0.3
C9	0.637	-0.756	0.875	5.0	-2.9	-6.5
H10	-2.028	-1.348	2.196	18.8	-7.0	23.5
H11	-0.550	-0.672	3.416	-267.5	65.2	-338.2
H12	-2.068	0.377	2.543	16.7	-1.5	22.5
H13	-2.135	1.046	0.169	2.5	-0.1	-0.9
H14	-0.871	1.437	-1.923	-0.9	0.4	-0.3
H15	2.552	-0.056	-2.532	-0.9	0.7	-0.2
H16	2.325	-0.979	-0.430	-0.1	0.2	0.3
H17	1.069	-1.367	1.657	-2.2	3.1	0.5